**Computed heats of reaction (gas phase, 298.15 K, machine-learned potential, ±4 kJ/mol)**

reaction: heat of reaction (kJ/mol) | Gibbs energy of reaction (kJ/mol)
- CC(=O)C(CS)CCC1CC1 + chlorine (ClCl) ⇌ CC(=O)C(CS)C(Cl)CC1CC1 + hydrogen chloride (Cl): -125 | -121
- CC(=O)CC(CCC#N)c1ccccc1 + nitric acid (O[N+](=O)[O-]) ⇌ CC(=O)CC(CCC#N)c1ccc([N+](=O)[O-])cc1 + water (O): -126 | -122
- CC(=O)CC(CCN)c1ccccc1 + hydroxylamine (NO) ⇌ CC(CC(CCN)c1ccccc1)=NO + water (O): -43 | -36
- CC(=O)CCC(CC(C)(C)C)OC(C)=O + methanol (CO) ⇌ COC(C)(O)CCC(CC(C)(C)C)OC(C)=O: -27 | 29
- CC(=O)CCC(CC(F)(F)F)OC(C)=O + methylamine (CN) ⇌ CN=C(C)CCC(CC(F)(F)F)OC(C)=O + water (O): 10 | 15
- CC(=O)CCC(CC(N)=O)C(C)=O + hydrogen ([H][H]) ⇌ CC(=O)CCC(CC(N)=O)C(C)O: -54 | -11